Isomers (computed, gas phase, 298.15 K, ±2 kJ/mol)

C16H21F2NO3S2

| isomer | enthalpy above the lowest of these (kJ/mol) |
| --- | --- |
| O=S(=O)(c1[nH]c(C(F)F)c2c1CC2)[C@H]1C[C@H]2CC[C@H](OCS)[C@@H]2C1 | 35 |
| O=S(=O)(c1[nH]c(C(F)F)c2c1CC2)[C@H]1C[C@H]2CC[C@@H](OCS)[C@@H]2C1 | 34 |
| O=S(=O)(c1[nH]c(C(F)F)c2c1CC2)[C@H]1C[C@H]2CC[C@H](OCS)[C@H]2C1 | 6 |
| O=S(=O)(c1[nH]c(C(F)F)c2c1CC2)[C@H]1C[C@H]2CC[C@@H](OCS)[C@H]2C1 | 0 |

C6H5F3N2O3

| isomer | enthalpy above the lowest of these (kJ/mol) |
| --- | --- |
| COC(=O)c1cc(OC(F)(F)F)n[nH]1 | 31 |
| O=C(O)Cc1cc(OC(F)(F)F)[nH]n1 | 0 |